## Electron affinities of radicals, calculated (gas phase, 298.15 K, ±0.5 kcal/mol)

| radical | anion | electron affinity (kcal/mol) |
| --- | --- | --- |
| [O]S(=O)(=O)OCC1CC1 | O=S(=O)([O-])OCC1CC1 | 109.3 |
| NCOS([O])(=O)=O | NCOS(=O)(=O)[O-] | 109.6 |
| [O]S(=O)(=O)OCC1CCC1 | O=S(=O)([O-])OCC1CCC1 | 109.9 |
| [O]S(=O)(=O)OCBr | O=S(=O)([O-])OCBr | 119.7 |
| [O]S(=O)(=O)OCC=O | O=CCOS(=O)(=O)[O-] | 120.1 |
| N#Cc1ccc(COS([O])(=O)=O)cc1 | N#Cc1ccc(COS(=O)(=O)[O-])cc1 | 120.4 |
| [O]S(=O)(=O)OCC(F)(F)F | O=S(=O)([O-])OCC(F)(F)F | 121.1 |
| [O]S(=O)(=O)OCCC(=O)O | O=C(O)CCOS(=O)(=O)[O-] | 123.2 |